Vibrations, calculated (isolated molecules, harmonic)

CCn1cc(NC(=O)[C@H](OC(F)(F)F)B(O)O)nn1, C7H10BF3N4O4

Harmonic vibrations (cm^-1): 22, 27, 37, 42, 50, 73, 83, 100, 123, 150, 167, 188, 224, 252, 322, 326, 341, 376, 422, 433, 438, 462, 518, 543, 567, 582, 619, 639, 658, 679, 682, 688, 715, 738, 750, 795, 800, 856, 872, 907, 983, 999, 1034, 1056, 1061, 1091, 1107, 1117, 1118, 1173, 1181, 1218, 1250, 1265, 1270, 1278, 1309, 1351, 1363, 1386, 1392, 1400, 1422, 1484, 1500, 1503, 1506, 1514, 1587, 1637, 1715, 3051, 3071, 3082, 3127, 3137, 3151, 3316, 3626, 3721, 3868
Zero-point energy: 542 kJ/mol
Entropy at 298.15 K (vibrations below 60 cm^-1 counted as 60): 585.7 J/(mol K)
Rotational constants (GHz): 0.629, 0.184, 0.158

N#CCC(=O)OC(=O)CCCl, C6H6ClNO3

Harmonic vibrations (cm^-1): 28, 47, 66, 84, 97, 160, 181, 270, 297, 347, 378, 431, 501, 531, 555, 671, 695, 709, 806, 885, 951, 961, 975, 1003, 1072, 1138, 1173, 1213, 1248, 1254, 1325, 1337, 1414, 1448, 1455, 1487, 1829, 1863, 2305, 3041, 3091, 3108, 3127, 3149, 3174
Zero-point energy: 310 kJ/mol
Entropy at 298.15 K (vibrations below 60 cm^-1 counted as 60): 450.9 J/(mol K)
Rotational constants (GHz): 1.732, 0.534, 0.452

NCCOc1ccnnc1, C6H9N3O

Harmonic vibrations (cm^-1): 54, 72, 135, 181, 233, 257, 318, 397, 420, 479, 533, 621, 669, 757, 826, 846, 869, 916, 931, 938, 980, 1000, 1055, 1059, 1117, 1123, 1148, 1206, 1212, 1270, 1301, 1336, 1353, 1402, 1414, 1452, 1481, 1506, 1508, 1611, 1626, 1661, 3002, 3027, 3085, 3089, 3189, 3193, 3228, 3515, 3601
Zero-point energy: 408 kJ/mol
Entropy at 298.15 K (vibrations below 60 cm^-1 counted as 60): 396.8 J/(mol K)
Rotational constants (GHz): 4.200, 0.656, 0.592

CNc1nnncc1[C@H](C)c1nc2cccnc2o1, C12H12N6O

Harmonic vibrations (cm^-1): 29, 39, 58, 110, 126, 153, 158, 175, 191, 247, 258, 262, 291, 296, 346, 396, 423, 440, 517, 535, 540, 568, 600, 602, 637, 652, 666, 698, 765, 784, 793, 814, 825, 851, 908, 914, 954, 958, 962, 992, 1012, 1052, 1056, 1065, 1099, 1101, 1124, 1134, 1155, 1170, 1197, 1210, 1266, 1304, 1309, 1323, 1328, 1339, 1362, 1381, 1423, 1438, 1439, 1488, 1495, 1498, 1505, 1509, 1517, 1529, 1596, 1619, 1639, 1654, 1656, 3046, 3050, 3056, 3123, 3136, 3144, 3156, 3194, 3203, 3208, 3221, 3545
Zero-point energy: 632 kJ/mol
Entropy at 298.15 K (vibrations below 60 cm^-1 counted as 60): 522.3 J/(mol K)
Rotational constants (GHz): 0.702, 0.246, 0.216